# Bonds broken and formed, calculated (gas phase, 298.15 K, bond dissociation enthalpies in kJ/mol, machine-learned potential, ±2 kJ/mol)

CCc1cncc(Br)c1 + F -> CCF + Brc1cccnc1; broken C-C in CCc1cncc(Br)c1 431.5, F-H in F 570.3; formed C-F in CCF 473.2, C-H in Brc1cccnc1 473.3; ΔH 1001.8 - 946.5 = 55.3 kJ/mol

CCc1cncc(C#N)c1 + C -> CC#N + CCc1cccnc1; broken C-C in CCc1cncc(C#N)c1 556.3, C-H in C 438.0; formed C-C in CC#N 511.7, C-H in CCc1cccnc1 472.2; ΔH 994.3 - 983.9 = 10.4 kJ/mol